# Tautomeric equilibria, calculated (gas phase, 298.15 K, from a machine-learned potential, ±0.4 kcal/mol)

{"tautomer_a": "NC(S)=CC(F)(F)F", "tautomer_b": "NC(=S)CC(F)(F)F", "delta_h_a_to_b_kcal_per_mol": -14.8, "delta_g_a_to_b_kcal_per_mol": -14.5}
{"tautomer_a": "N=C(S)CC(F)(F)F", "tautomer_b": "NC(=S)CC(F)(F)F", "delta_h_a_to_b_kcal_per_mol": -9.2, "delta_g_a_to_b_kcal_per_mol": -8.9}
{"tautomer_a": "CC(C)=C1N=C(S)CO1", "tautomer_b": "CC(C)c1nc(S)co1", "delta_h_a_to_b_kcal_per_mol": -11.7, "delta_g_a_to_b_kcal_per_mol": -11.6}
{"tautomer_a": "CC(C)C1=NC(=S)CO1", "tautomer_b": "CC(C)c1nc(S)co1", "delta_h_a_to_b_kcal_per_mol": -3.1, "delta_g_a_to_b_kcal_per_mol": -3.6}
{"tautomer_a": "CC(C)=C1NC(S)=CO1", "tautomer_b": "CC(C)c1nc(S)co1", "delta_h_a_to_b_kcal_per_mol": -23.5, "delta_g_a_to_b_kcal_per_mol": -23.0}
{"tautomer_a": "CC(C)=C1NC(=S)CO1", "tautomer_b": "CC(C)c1nc(S)co1", "delta_h_a_to_b_kcal_per_mol": -6.9, "delta_g_a_to_b_kcal_per_mol": -6.6}
{"tautomer_a": "NC=CC1CO1", "tautomer_b": "N=CCC1CO1", "delta_h_a_to_b_kcal_per_mol": 0.7, "delta_g_a_to_b_kcal_per_mol": 0.0}